Calculated proton affinities of C#Cc1cncc(C2CC2)c1 (isolated molecules, 298.15 K, ±2 kJ/mol)

{"ion_formed": "C#Cc1c[nH+]cc(C2CC2)c1", "atom": "N", "proton_affinity_kj_per_mol": 942.7}